Calculated bond dissociation enthalpy by substituent (isolated molecules, 298.15 K, ±2 kJ/mol)

substituent: molecule, product, bond dissociation enthalpy (kJ/mol)
dihydroxyboryl: OB(O)CC(O)Oc1ccccc1, [CH2]B(O)O + O[CH]Oc1ccccc1, 368
acetyl: CC(=O)CC(O)Oc1ccccc1, [CH2]C(C)=O + O[CH]Oc1ccccc1, 359
H: CC(O)Oc1ccccc1, [CH3] + O[CH]Oc1ccccc1, 378
fluoromethyl: OC(CCF)Oc1ccccc1, O[CH]Oc1ccccc1 + [CH2]CF, 382
methoxymethyl: COCCC(O)Oc1ccccc1, [CH2]COC + O[CH]Oc1ccccc1, 390
propargyl: C#CCCC(O)Oc1ccccc1, C#CC[CH2] + O[CH]Oc1ccccc1, 382

ethynyl: C#Cc1ccc(O)cc1, C#Cc1[c]cc(O)cc1 + [H], 477
trifluoromethyl: Oc1ccc(C(F)(F)F)cc1, Oc1c[c]c(C(F)(F)F)cc1 + [H], 478
H: phenol (Oc1ccccc1), Oc1c[c]ccc1 + [H], 471
methoxy: COc1ccc(O)cc1, COc1[c]cc(O)cc1 + [H], 471
formyl: O=Cc1ccc(O)cc1, O=Cc1[c]cc(O)cc1 + [H], 474
acetoxy: CC(=O)Oc1ccc(O)cc1, CC(=O)Oc1[c]cc(O)cc1 + [H], 476
cyano: N#Cc1ccc(O)cc1, N#Cc1[c]cc(O)cc1 + [H], 479
mercapto: Oc1ccc(S)cc1, Oc1c[c]c(S)cc1 + [H], 473

carboxy: CC(=O)NCOCC(=O)O, CC(=O)NCO[CH]C(=O)O + [H], 375
hydroxy: CC(=O)NCOCO, CC(=O)NCO[CH]O + [H], 401
benzyl: CC(=O)NCOCCc1ccccc1, CC(=O)NCO[CH]Cc1ccccc1 + [H], 398
vinyl: C=CCOCNC(C)=O, C=C[CH]OCNC(C)=O + [H], 340
amino: CC(=O)NCOCN, CC(=O)NCO[CH]N + [H], 406
nitro: CC(=O)NCOC[N+](=O)[O-], CC(=O)NCO[CH][N+](=O)[O-] + [H], 395
isopropyl: CC(=O)NCOCC(C)C, CC(=O)NCO[CH]C(C)C + [H], 402
formyl: CC(=O)NCOCC=O, CC(=O)NCO[CH]C=O + [H], 352